Conformers of CC(=O)N[C@@]1(O)CN(C(C)C)C[C@@H]2C[C@H](CCO)[C@@]21[N+](=O)[O-], calculated (gas phase, atoms numbered as in the SMILES, hydrogens last, machine-learned potential, ±0.1 kcal/mol)

conformer: shape, energy above the lowest (kcal/mol)
1: C1-C2-N4-C5 -170°; C2-N4-C5-O6 -158°; N4-C5-O6-H27 151°; C7-N8-C9-C10 -170°; C14-C15-C16-C17 78°; hydrogen bond O6-H···N8 1.91 Å, 0.00
2: C1-C2-N4-C5 -171°; C2-N4-C5-O6 -158°; N4-C5-O6-H27 149°; C7-N8-C9-C10 -168°; C14-C15-C16-C17 176°; hydrogen bond O6-H···N8 1.89 Å, 0.51
3: C1-C2-N4-C5 -176°; C2-N4-C5-O6 -154°; N4-C5-O6-H27 149°; C7-N8-C9-C10 51°; C14-C15-C16-C17 70°; hydrogen bond O6-H···N8 1.89 Å, 0.63
4: C1-C2-N4-C5 -168°; C2-N4-C5-O6 -157°; N4-C5-O6-H27 149°; C7-N8-C9-C10 -168°; C14-C15-C16-C17 64°; hydrogen bond O6-H···N8 1.90 Å, 0.90
5: C1-C2-N4-C5 -173°; C2-N4-C5-O6 -51°; N4-C5-O6-H27 47°; C7-N8-C9-C10 -54°; C14-C15-C16-C17 68°; hydrogen bond N4-H···O21 2.18 Å; hydrogen bond O6-H···O3 1.85 Å, 2.01